Bond strengths, calculated (gas phase, 298.15 K, ±0.4 kcal/mol):

**OCC1CCO1**

{"bond": "O-H", "radicals_formed": "[O]CC1CCO1 + hydrogen atom ([H])", "bond_dissociation_enthalpy_kcal_per_mol": 107.4}
{"bond": "C-H", "radicals_formed": "OCC1[CH]CO1 + hydrogen atom ([H])", "bond_dissociation_enthalpy_kcal_per_mol": 102.7}
{"bond": "C-O", "radicals_formed": "hydroxyl radical ([OH]) + [CH2]C1CCO1", "bond_dissociation_enthalpy_kcal_per_mol": 96.2}
{"bond": "C-H", "radicals_formed": "OCC1C[CH]O1 + hydrogen atom ([H])", "bond_dissociation_enthalpy_kcal_per_mol": 95.9}
{"bond": "C-H", "radicals_formed": "OC[C]1CCO1 + hydrogen atom ([H])", "bond_dissociation_enthalpy_kcal_per_mol": 95.6}
{"bond": "C-H", "radicals_formed": "O[CH]C1CCO1 + hydrogen atom ([H])", "bond_dissociation_enthalpy_kcal_per_mol": 94.0}
{"bond": "C-C", "radicals_formed": "[CH2]O + [CH]1CCO1", "bond_dissociation_enthalpy_kcal_per_mol": 87.2}

**SC1CCO1**

{"bond": "C-H", "radicals_formed": "SC1[CH]CO1 + hydrogen atom ([H])", "bond_dissociation_enthalpy_kcal_per_mol": 101.2}
{"bond": "C-H", "radicals_formed": "SC1C[CH]O1 + hydrogen atom ([H])", "bond_dissociation_enthalpy_kcal_per_mol": 96.1}
{"bond": "C-H", "radicals_formed": "S[C]1CCO1 + hydrogen atom ([H])", "bond_dissociation_enthalpy_kcal_per_mol": 92.1}
{"bond": "S-H", "radicals_formed": "[S]C1CCO1 + hydrogen atom ([H])", "bond_dissociation_enthalpy_kcal_per_mol": 87.2}
{"bond": "C-S", "radicals_formed": "sulfanyl radical ([SH]) + [CH]1CCO1", "bond_dissociation_enthalpy_kcal_per_mol": 73.2}

**[SiH3]C1CCO1**

{"bond": "C-H", "radicals_formed": "[SiH3]C1[CH]CO1 + hydrogen atom ([H])", "bond_dissociation_enthalpy_kcal_per_mol": 99.6}
{"bond": "C-H", "radicals_formed": "[SiH3]C1C[CH]O1 + hydrogen atom ([H])", "bond_dissociation_enthalpy_kcal_per_mol": 94.7}
{"bond": "Si-H", "radicals_formed": "[SiH2]C1CCO1 + hydrogen atom ([H])", "bond_dissociation_enthalpy_kcal_per_mol": 91.9}
{"bond": "C-H", "radicals_formed": "[SiH3][C]1CCO1 + hydrogen atom ([H])", "bond_dissociation_enthalpy_kcal_per_mol": 87.3}
{"bond": "C-Si", "radicals_formed": "[SiH3] + [CH]1CCO1", "bond_dissociation_enthalpy_kcal_per_mol": 77.6}